Distorted molecules: calculated positions (Å), relaxed positions (Å), forces (eV/Å, ±0.009) and work on the way back, half of force times distance (eV); atoms in the order of the SMILES, hydrogens last

C=C(C)[C@@H](C#N)CCO

atom x y z x0 y0 z0 Fx Fy Fz work
C1 -2.04 1.55 -0.56 -2.00 1.49 -0.54 7.74 -12.69 -6.58 0.47
C2 -0.83 1.24 -0.06 -0.79 1.26 -0.02 1.23 -0.59 -0.93 0.00
C3 -0.23 2.02 1.02 -0.19 2.12 1.05 0.82 1.67 2.47 0.14
C4 0.12 0.08 -0.63 0.03 0.08 -0.51 -3.32 1.28 4.03 0.39
C5 1.36 0.55 -1.07 1.34 0.54 -1.01 -3.46 -0.97 0.83 0.06
N6 2.41 0.87 -1.26 2.38 0.88 -1.37 5.21 1.66 -1.20 0.00
C7 0.28 -0.92 0.65 0.24 -0.98 0.59 -0.66 0.26 -4.62 0.14
C8 1.00 -2.09 0.03 0.92 -2.22 0.06 -5.96 -3.24 1.10 0.47
O9 0.02 -2.86 -1.08 0.07 -2.78 -0.94 -3.83 9.24 5.61 0.67
H10 -2.35 0.78 -1.35 -2.40 0.86 -1.32 -0.49 1.88 0.90 0.10
H11 -2.43 2.22 -0.16 -2.61 2.31 -0.20 -7.13 10.19 5.58 0.99
H12 0.75 2.42 0.77 0.78 2.51 0.74 0.16 -0.09 -0.46 0.01
H13 -0.81 2.92 1.27 -0.84 2.96 1.28 -0.15 -0.23 -0.32 0.00
H14 -0.02 1.62 2.06 -0.04 1.55 1.97 -0.58 -0.47 -1.37 0.08
H15 -0.47 -0.33 -1.40 -0.49 -0.39 -1.34 -0.24 -1.17 -0.81 0.01
H16 -0.76 -1.13 0.94 -0.74 -1.24 0.98 0.80 -0.26 0.21 0.03
H17 0.90 -0.54 1.43 0.84 -0.56 1.40 0.21 0.64 0.49 -0.02
H18 0.98 -2.80 0.84 1.07 -2.93 0.88 0.91 -0.71 -0.21 0.08
H19 1.89 -1.93 -0.42 1.90 -1.97 -0.36 2.87 0.70 -1.38 -0.04
H20 0.52 -3.47 -1.37 0.53 -3.51 -1.35 5.86 -7.10 -3.37 0.14

Sum of the work: 3.71 eV. Energy above the relaxed shape: 3.75 eV

C#CC[C@@](O)(C#N)CCF

atom x y z x0 y0 z0 Fx Fy Fz work
C1 -0.66 -1.66 2.47 -0.77 -1.68 2.62 -0.63 -8.00 3.79 0.40
C2 -0.81 -0.54 2.19 -0.73 -0.60 2.09 0.26 4.23 -3.50 0.06
C3 -0.70 0.67 1.34 -0.66 0.70 1.43 -0.51 -1.17 1.92 0.06
C4 0.16 0.78 0.15 0.17 0.68 0.13 0.49 -11.77 0.12 0.59
O5 0.21 1.92 -0.25 0.15 2.01 -0.32 0.87 10.26 -7.81 0.71
C6 1.54 0.27 0.46 1.56 0.26 0.44 -3.81 0.76 -0.26 -0.04
N7 2.60 -0.02 0.71 2.65 -0.08 0.63 4.04 -1.17 0.79 0.10
C8 -0.42 -0.29 -0.94 -0.44 -0.29 -0.89 -0.71 -1.63 2.34 0.07
C9 0.46 -0.55 -2.15 0.40 -0.47 -2.13 -3.35 1.45 1.07 0.17
F10 0.56 0.64 -2.82 0.58 0.76 -2.77 0.72 1.70 -0.70 0.09
H11 -0.82 -2.71 3.01 -0.81 -2.63 3.10 0.79 3.06 -1.71 0.05
H12 -0.27 1.33 1.97 -0.21 1.44 2.09 1.03 2.55 1.98 0.29
H13 -1.66 1.05 1.15 -1.65 1.05 1.16 -1.56 0.55 -0.68 -0.01
H14 0.49 1.97 -1.34 0.46 2.02 -1.24 -1.12 -0.22 4.52 0.24
H15 -1.45 0.06 -1.11 -1.42 0.10 -1.15 0.61 0.02 -0.68 0.02
H16 -0.61 -1.30 -0.36 -0.56 -1.27 -0.42 0.74 1.81 -1.08 0.08
H17 1.38 -0.87 -1.88 1.39 -0.85 -1.90 2.62 -0.96 0.58 0.00
H18 -0.04 -1.16 -2.84 -0.09 -1.13 -2.84 -0.48 -1.47 -0.70 -0.01

Sum of the work: 2.86 eV. Energy above the relaxed shape: 2.86 eV